**Geometry and vibrations (calculated, isolated molecules, Å, at the energy minimum)**

**CC(=O)CS(=O)(=O)NCCN, C5H12N2O3S**

Harmonic vibrations (cm^-1): 36, 66, 80, 114, 144, 160, 163, 207, 258, 290, 302, 328, 397, 436, 470, 497, 542, 548, 617, 697, 756, 822, 827, 883, 898, 930, 984, 1009, 1039, 1048, 1107, 1136, 1150, 1192, 1202, 1234, 1278, 1282, 1328, 1373, 1398, 1404, 1431, 1448, 1458, 1477, 1485, 1515, 1519, 1660, 1762, 3012, 3019, 3043, 3084, 3092, 3116, 3123, 3156, 3169, 3496, 3507, 3607
Zero-point energy: 5.133 eV
Entropy at 298.15 K (vibrations below 60 cm^-1 counted as 60): 463.0 J/(mol K)
Rotational constants (GHz): 1.164, 0.854, 0.588

23
CC(=O)CS(=O)(=O)NCCN C5H12N2O3S
C -0.3453 -1.8310 0.3362
H 2.6063 0.1023 -0.9905
N 1.1618 0.4494 0.4785
S 0.9458 -0.9616 1.2289
O 0.4174 -0.6669 2.5224
H 0.9405 -0.1567 -1.5405
H 0.4176 1.1188 0.6530
C -2.6215 -1.1736 1.3369
H -0.5552 1.9147 -1.6052
H -2.1337 -1.0456 2.3035
H -0.4846 -2.7569 0.8916
H 0.0325 -2.0439 -0.6606
C 1.4894 1.9065 -1.4072
O 2.1255 -1.7424 1.0567
H -3.4303 -0.4608 1.2150
N 0.1590 2.4231 -1.0984
H 0.0811 3.3987 -1.3445
O -1.7366 -0.2025 -0.6597
H 1.7433 1.9236 -2.4713
C -1.6056 -0.9937 0.2509
H -3.0128 -2.1912 1.3005
H 2.2189 2.5178 -0.8771
C 1.5864 0.4719 -0.9190

**CC(=O)CS(=O)(=O)NCCc1ccccc1, C11H15NO3S**

Harmonic vibrations (cm^-1): 11, 19, 33, 52, 66, 118, 142, 149, 163, 190, 207, 294, 296, 359, 392, 398, 410, 449, 476, 497, 521, 539, 581, 595, 628, 646, 710, 751, 762, 783, 825, 840, 859, 896, 926, 963, 988, 1002, 1005, 1007, 1020, 1044, 1050, 1052, 1110, 1125, 1134, 1173, 1194, 1200, 1217, 1230, 1232, 1261, 1282, 1331, 1358, 1376, 1392, 1398, 1405, 1451, 1462, 1476, 1483, 1486, 1492, 1514, 1534, 1633, 1654, 1765, 3020, 3043, 3050, 3082, 3104, 3117, 3120, 3152, 3169, 3171, 3175, 3188, 3198, 3209, 3538
Zero-point energy: 6.845 eV
Entropy at 298.15 K (vibrations below 60 cm^-1 counted as 60): 535.8 J/(mol K)
Rotational constants (GHz): 0.749, 0.316, 0.268

31
CC(=O)CS(=O)(=O)NCCc1ccccc1 C11H15NO3S
C 1.3107 1.2007 3.1553
H 2.0138 -2.6534 -2.4254
O 1.9347 -0.0159 -2.5691
S 0.5464 0.3181 -2.5848
H -1.5756 1.8652 -1.6526
O -0.0114 1.1734 -3.5784
C 0.1169 -2.1766 -1.6075
H 1.4818 -3.7333 -1.1015
C -1.1843 2.1702 0.4515
H 0.7695 -3.8598 -2.7302
H -1.0318 -1.1846 3.6858
O -0.3453 -2.0741 -0.4917
C 0.6972 1.8775 2.1044
H -0.1486 -1.5972 -3.7016
N 0.2048 0.9470 -1.1328
C -1.1556 0.3550 2.2014
H -1.7837 0.4152 -0.6469
H -0.6578 3.1023 0.2481
H 1.1650 -0.4299 4.5432
H 1.1847 2.7336 1.6559
C -0.3480 -1.2282 -2.6972
C 1.1685 -3.1770 -1.9788
C 0.6899 0.0986 3.7292
H -2.1136 0.0151 1.8286
H -2.2219 2.4161 0.6836
H -1.4058 -1.0037 -2.5793
C -0.5459 -0.3243 3.2481
H 2.2717 1.5342 3.5206
C -1.1745 1.3099 -0.8075
C -0.5430 1.4664 1.6191
H 0.6910 0.4594 -0.3893

**CC(=O)CS(=O)(=O)NCCl, C4H8ClNO3S**

Harmonic vibrations (cm^-1): 12, 51, 82, 127, 153, 172, 229, 269, 303, 346, 373, 466, 485, 519, 537, 589, 645, 695, 768, 814, 822, 898, 999, 1007, 1037, 1140, 1151, 1197, 1225, 1259, 1299, 1336, 1398, 1410, 1445, 1471, 1479, 1484, 1497, 1772, 3041, 3080, 3112, 3131, 3151, 3171, 3209, 3529
Zero-point energy: 3.619 eV
Entropy at 298.15 K (vibrations below 60 cm^-1 counted as 60): 440.5 J/(mol K)
Rotational constants (GHz): 1.344, 0.800, 0.603

18
CC(=O)CS(=O)(=O)NCCl C4H8ClNO3S
S -0.5538 0.1516 1.2260
H 1.7377 0.4088 2.7542
Cl 2.9718 0.5503 0.7481
O -0.4540 1.1947 2.1908
H -2.5180 -0.0887 -1.8735
C -0.3241 0.8607 -0.3911
C -1.5766 -0.0881 -2.4256
H 0.8114 -1.5332 0.7327
C -0.4557 -0.2331 -1.4446
H -1.5600 -0.9053 -3.1388
O -1.7078 -0.6779 1.1283
N 0.7296 -0.8384 1.4670
H 2.5666 -1.1228 2.3406
C 1.9497 -0.3117 1.9749
H 0.6677 1.3084 -0.4206
O 0.3075 -1.1732 -1.4440
H -1.0904 1.6282 -0.4830
H -1.5015 0.8696 -2.9412

**CC(=O)CS(=O)(=O)NCNC(C)=O, C6H12N2O4S**

Harmonic vibrations (cm^-1): 31, 50, 64, 78, 89, 113, 133, 138, 169, 196, 251, 310, 312, 365, 398, 452, 463, 516, 526, 545, 579, 599, 632, 639, 698, 751, 818, 846, 887, 908, 1007, 1010, 1044, 1062, 1076, 1110, 1139, 1140, 1198, 1235, 1277, 1292, 1312, 1397, 1402, 1406, 1420, 1453, 1456, 1473, 1479, 1487, 1488, 1498, 1563, 1739, 1763, 3045, 3056, 3082, 3106, 3123, 3132, 3153, 3163, 3167, 3173, 3563, 3571
Zero-point energy: 5.382 eV
Entropy at 298.15 K (vibrations below 60 cm^-1 counted as 60): 508.9 J/(mol K)
Rotational constants (GHz): 1.000, 0.548, 0.418

25
CC(=O)CS(=O)(=O)NCNC(C)=O C6H12N2O4S
C -1.3655 -2.1808 0.0248
H 0.1403 2.3823 -1.4430
C 0.1734 1.4604 -0.8650
H 2.7030 2.5713 -1.5656
H 3.6071 1.6746 -0.3203
H -1.3239 -1.0940 2.4456
H 0.5458 -1.4657 0.2311
H 2.3408 2.8514 0.1356
O 1.8834 -0.1626 -0.5125
C -0.9511 -3.1126 -1.0822
O -2.5328 -2.0039 0.3405
N -0.3499 -1.5597 0.6863
H -1.7115 -3.1031 -1.8568
S -0.6642 1.8765 0.6797
H -2.2909 0.3516 0.7818
N -1.4101 0.5588 1.2347
H -0.8864 -4.1221 -0.6784
C -0.6840 -0.6080 1.7156
C 1.6073 1.0137 -0.6342
H 0.2260 -0.2663 2.1994
O -1.6889 2.8013 0.3301
H 0.0181 -2.8480 -1.5005
C 2.6426 2.0938 -0.5861
H -0.4028 0.6860 -1.3655
O 0.3740 2.2051 1.6049

**CC(=O)CS(=O)(=O)NCOC(C)=O, C6H11NO5S**

Harmonic vibrations (cm^-1): 45, 61, 69, 86, 98, 107, 142, 161, 169, 191, 259, 294, 325, 352, 392, 412, 449, 477, 525, 531, 551, 607, 624, 660, 760, 829, 852, 873, 911, 995, 1012, 1046, 1058, 1074, 1117, 1144, 1160, 1196, 1244, 1270, 1290, 1308, 1398, 1403, 1409, 1431, 1455, 1475, 1479, 1481, 1485, 1489, 1514, 1764, 1804, 3042, 3068, 3083, 3107, 3115, 3148, 3162, 3168, 3173, 3182, 3614
Zero-point energy: 5.032 eV
Entropy at 298.15 K (vibrations below 60 cm^-1 counted as 60): 504.8 J/(mol K)
Rotational constants (GHz): 0.983, 0.625, 0.464

24
CC(=O)CS(=O)(=O)NCOC(C)=O C6H11NO5S
H 1.2918 0.8955 -2.1275
H -2.1882 3.1485 -0.2333
H -2.7382 2.4008 -1.7605
H 1.8936 -0.3089 1.9354
C -0.2056 -1.7691 2.6874
S 1.7827 -1.0453 -0.2452
C -0.8099 1.7878 -1.0906
H 0.4169 -0.1176 -3.3144
O -1.2173 -0.4196 0.9955
H 1.0291 0.8650 0.8888
O 0.1841 2.2168 -0.5636
H 0.4787 -2.5778 2.4283
C -0.2103 -0.7623 1.5780
O 2.9408 -0.3304 -0.6609
H -0.0236 -1.6592 -1.4129
C 1.1304 -0.1802 1.1694
H -2.7151 1.4505 -0.2743
C -2.2081 2.2406 -0.8253
O -0.7884 0.8047 -2.0192
N 0.6930 -0.9516 -1.4429
C 0.4767 0.1935 -2.2769
H 0.1711 -1.3022 3.5985
H -1.2074 -2.1518 2.8525
O 1.8232 -2.4276 0.1136

**CC(=O)NCNS(=O)(=O)CC#N, C5H9N3O3S**

Harmonic vibrations (cm^-1): 22, 42, 60, 85, 95, 131, 141, 202, 267, 306, 312, 357, 364, 430, 451, 493, 507, 532, 548, 603, 630, 689, 757, 846, 881, 918, 964, 1009, 1063, 1076, 1108, 1137, 1178, 1209, 1271, 1285, 1316, 1409, 1411, 1425, 1444, 1464, 1478, 1486, 1498, 1553, 1739, 2300, 3058, 3084, 3107, 3137, 3147, 3163, 3174, 3589, 3627
Zero-point energy: 4.313 eV
Entropy at 298.15 K (vibrations below 60 cm^-1 counted as 60): 479.4 J/(mol K)
Rotational constants (GHz): 1.322, 0.603, 0.502

21
CC(=O)NCNS(=O)(=O)CC#N C5H9N3O3S
H 0.6590 1.2848 2.1791
O -0.7395 1.4243 -1.9078
N -0.9674 -1.4124 1.9655
O 3.1716 1.0871 1.1490
H -3.3210 0.2298 -2.0137
C -2.7923 0.4827 -1.0960
N -0.6417 -0.6509 -1.0459
O 2.6065 -1.3425 0.9573
H 1.5571 0.1076 3.1611
N 1.5198 0.3118 -0.4817
C -0.0868 -0.6786 2.1138
H -3.0636 -0.2373 -0.3270
S 2.2440 0.0336 0.9209
C -1.3159 0.4838 -1.3821
H 1.1618 -1.6658 -0.9644
C 0.7837 -0.6877 -1.2423
C 1.0179 0.2589 2.2273
H 0.9950 -0.4965 -2.2903
H -1.0601 -1.2910 -0.3928
H -3.0941 1.4814 -0.7957
H 1.3659 1.2772 -0.7346